# Reaction energies, computed (isolated molecules, 298.15 K, machine-learned potential, ±0.7 kcal/mol)

reaction: ΔH (kcal/mol); ΔG (kcal/mol)
C#CCC(O)CCc1ccccc1 -> C#CC=CCCc1ccccc1 + O: 10.1; -1.3
C#CCC(O)CCc1ccccc1 + C -> C#C + CCC(O)CCc1ccccc1: 9.0; 8.7
C#CCC(O)CCc1ccccc1 -> C#CCC=CCc1ccccc1 + O: 12.7; 1.1
C#CCC(O)CCc1ccccc1 -> C#CCC(=O)CCc1ccccc1 + [H][H]: 16.7; 7.8